Bonds broken and formed, computed (gas phase, 298.15 K, bond dissociation enthalpies in kcal/mol, ±0.4 kcal/mol)

NC1=NNCC1 + C → CC1=NNCC1 + N; broken C-N in NC1=NNCC1 107.3, C-H in C 104.7; formed C-C in CC1=NNCC1 105.4, N-H in N 107.2; ΔH 212.0 - 212.6 = -0.6 kcal/mol